**Reaction enthalpies from bond strengths, computed (gas phase, 298.15 K, bond dissociation enthalpies in kcal/mol, machine-learned potential, ±0.5 kcal/mol)**

CC#CCOCCC + F → CC#CF + CCCOC
Broken: C-C in CC#CCOCCC 118.9, F-H in F 136.3
Formed: C-F in CC#CF 128.6, C-H in CCCOC 96.0
ΔH = 255.2 - 224.6 = 30.6 kcal/mol